Enthalpies of homolysis, computed (gas phase, 298.15 K, from a machine-learned potential, ±0.5 kcal/mol)

**CC1CC(C(N)=O)OC1=O**

bond,radicals formed,enthalpy of homolysis (kcal/mol)
C-C,methyl radical ([CH3]) + NC(=O)C1C[CH]C(=O)O1,85.1
C-C,CC1C[CH]OC1=O + N[C]=O,86.7
C-N,CC1CC([C]=O)OC1=O + amino radical ([NH2]),103.3
C-H,[CH2]C1CC(C(N)=O)OC1=O + hydrogen atom ([H]),102.7
C-H,C[C]1CC(C(N)=O)OC1=O + hydrogen atom ([H]),90.4
C-H,CC1[CH]C(C(N)=O)OC1=O + hydrogen atom ([H]),99.8
C-H,CC1C[C](C(N)=O)OC1=O + hydrogen atom ([H]),90.5
N-H,CC1CC(C([NH])=O)OC1=O + hydrogen atom ([H]),116.1

**CC1CC(C2CC2)OC1=O**

bond,radicals formed,enthalpy of homolysis (kcal/mol)
C-C,methyl radical ([CH3]) + O=C1[CH]CC(C2CC2)O1,85.5
C-C,CC1C[CH]OC1=O + [CH]1CC1,98.7
C-H,[CH2]C1CC(C2CC2)OC1=O + hydrogen atom ([H]),102.3
C-H,C[C]1CC(C2CC2)OC1=O + hydrogen atom ([H]),91.1
C-H,CC1[CH]C(C2CC2)OC1=O + hydrogen atom ([H]),100.2
C-H,CC1C[C](C2CC2)OC1=O + hydrogen atom ([H]),94.7
C-H,CC1CC([C]2CC2)OC1=O + hydrogen atom ([H]),107.7
C-H,CC1CC(C2[CH]C2)OC1=O + hydrogen atom ([H]),109.3

**CC1CC(C=O)OC1=O**

bond,radicals formed,enthalpy of homolysis (kcal/mol)
C-C,methyl radical ([CH3]) + O=CC1C[CH]C(=O)O1,85.3
C-C,CC1C[CH]OC1=O + formyl radical ([CH]=O),79.5
C-H,[CH2]C1CC(C=O)OC1=O + hydrogen atom ([H]),102.4
C-H,C[C]1CC(C=O)OC1=O + hydrogen atom ([H]),90.6
C-H,CC1[CH]C(C=O)OC1=O + hydrogen atom ([H]),99.1
C-H,CC1C[C](C=O)OC1=O + hydrogen atom ([H]),83.6
C-H,CC1CC([C]=O)OC1=O + hydrogen atom ([H]),90.5

**CC1CC(CN)C(=O)O1**

bond,radicals formed,enthalpy of homolysis (kcal/mol)
C-C,methyl radical ([CH3]) + NCC1C[CH]OC1=O,90.3
C-C,CC1C[CH]C(=O)O1 + [CH2]N,79.6
C-N,[CH2]C1CC(C)OC1=O + amino radical ([NH2]),87.8
C-H,[CH2]C1CC(CN)C(=O)O1 + hydrogen atom ([H]),103.1
C-H,C[C]1CC(CN)C(=O)O1 + hydrogen atom ([H]),96.0
C-H,CC1[CH]C(CN)C(=O)O1 + hydrogen atom ([H]),100.4
C-H,CC1C[C](CN)C(=O)O1 + hydrogen atom ([H]),93.8
C-H,CC1CC([CH]N)C(=O)O1 + hydrogen atom ([H]),91.7
N-H,CC1CC(C[NH])C(=O)O1 + hydrogen atom ([H]),100.9

**CC1CC(Cl)OC1=O**

bond,radicals formed,enthalpy of homolysis (kcal/mol)
C-C,methyl radical ([CH3]) + O=C1[CH]CC(Cl)O1,86.1
C-Cl,CC1C[CH]OC1=O + chlorine atom ([Cl]),83.6
C-H,[CH2]C1CC(Cl)OC1=O + hydrogen atom ([H]),102.5
C-H,C[C]1CC(Cl)OC1=O + hydrogen atom ([H]),91.3
C-H,CC1[CH]C(Cl)OC1=O + hydrogen atom ([H]),99.7
C-H,CC1C[C](Cl)OC1=O + hydrogen atom ([H]),97.8

**CC1CC(S(C)(=O)=O)OC1=O**

bond,radicals formed,enthalpy of homolysis (kcal/mol)
C-C,methyl radical ([CH3]) + CS(=O)(=O)C1C[CH]C(=O)O1,85.9
C-S,CC1C[CH]OC1=O + C[S](=O)=O,69.0
C-S,CC1CC([S](=O)=O)OC1=O + methyl radical ([CH3]),72.9
C-H,[CH2]C1CC(S(C)(=O)=O)OC1=O + hydrogen atom ([H]),102.5
C-H,C[C]1CC(S(C)(=O)=O)OC1=O + hydrogen atom ([H]),90.8
C-H,CC1[CH]C(S(C)(=O)=O)OC1=O + hydrogen atom ([H]),99.2
C-H,CC1C[C](S(C)(=O)=O)OC1=O + hydrogen atom ([H]),98.9
C-H,[CH2]S(=O)(=O)C1CC(C)C(=O)O1 + hydrogen atom ([H]),104.9